# Conformers of N#CC/C=C/CC#N (calculated, gas phase, atoms numbered as in the SMILES, hydrogens last, ±0.1 kcal/mol)

| conformer | shape | energy above the lowest (kcal/mol) |
| --- | --- | --- |
| 1 | C2-C3-C4-C5 0°; C4-C5-C6-C7 0° | 0.00 |
| 2 | C2-C3-C4-C5 2°; C4-C5-C6-C7 -119° | 1.63 |
| 3 | C2-C3-C4-C5 -122°; C4-C5-C6-C7 122° | 2.14 |
| 4 | C2-C3-C4-C5 124°; C4-C5-C6-C7 124° | 2.55 |